Isomers of C3H5ClF2O (computed, gas phase, 298.15 K, from a machine-learned potential, ±0.014 eV):

isomer: enthalpy above the lowest of these (eV)
- O[C@@H](CCl)C(F)F: 0.000
- FC(F)COCCl: 0.429
- OC[C@@H](Cl)C(F)F: 0.058